## Geometry (calculated, gas phase, Å, at the energy minimum)

19
C6H10N2S
H 1.59 0.87 -0.71
C 0.25 -2.05 -1.62
H -1.77 2.10 2.37
H -0.36 1.03 2.60
H -0.63 -2.28 -2.22
N 1.46 -0.92 1.88
N 0.27 -0.63 -1.33
H -0.19 2.79 2.80
S -0.25 2.21 0.51
H -1.78 -0.67 -1.33
C 1.49 -0.59 0.77
C -0.95 -0.10 -0.93
C -1.28 0.98 -0.21
C 1.48 -0.21 -0.65
C -0.69 1.99 2.24
H 0.23 -2.67 -0.72
H 1.14 -2.31 -2.20
H -2.35 1.16 -0.11
H 2.33 -0.68 -1.15
SMILES: CS/C=C\N(C)CC#N

23
C7H13NOS
H -0.65 2.24 -1.53
H -0.06 2.67 0.08
H 0.52 0.59 -2.72
H 1.43 -0.64 -1.84
C 1.11 0.30 0.50
H -0.31 -0.08 4.31
C 0.54 -0.02 -1.82
H -1.85 -2.27 -3.11
C 0.46 -0.79 4.03
H 0.12 1.48 1.97
C -1.29 -1.34 -3.08
H -0.81 -1.53 -0.94
C 0.83 0.69 1.76
C -0.42 1.85 -0.54
C -0.68 -0.91 -1.82
H -1.34 1.46 -0.11
H 0.03 -1.60 3.45
S 1.77 0.04 3.09
N 0.61 0.85 -0.66
H 0.92 -1.19 4.93
H 1.82 -0.50 0.35
O -1.89 -0.30 -2.29
H -0.86 -1.01 -4.01
SMILES: CS/C=C/N(C)C[C@@H]1CO1

23
C7H13NOS
H 0.17 -3.40 0.09
C 1.17 -0.25 0.68
H -2.01 2.14 -1.60
N 0.68 -1.39 -0.07
C -1.24 2.33 -2.34
C 0.09 0.48 1.43
H 1.66 0.44 0.00
C 0.34 -2.54 0.74
H 1.39 1.11 3.09
H -1.58 1.99 -3.32
C -0.04 -1.23 -1.23
H -1.03 3.39 -2.39
H -0.80 -0.38 -2.95
H -0.74 0.85 0.83
O -0.31 -0.11 2.68
H -0.22 1.99 3.01
C 0.38 1.15 2.70
S 0.29 1.49 -1.90
H -0.55 -2.38 1.35
H 1.17 -2.77 1.41
H -0.46 -2.16 -1.58
H 1.90 -0.61 1.40
C -0.26 -0.17 -2.04
SMILES: CS/C=C\N(C)C[C@@H]1CO1

22
C7H12N2S
H 0.84 -1.38 0.90
C -0.08 -0.96 1.27
C -0.44 0.32 1.04
H 2.33 -0.25 -1.88
C -0.40 2.50 -0.03
C 0.74 0.87 -2.62
N 0.25 1.51 -3.45
C 1.51 0.93 -0.25
H 0.33 3.31 -0.09
H -2.32 -2.71 0.45
H -1.14 2.76 0.72
H -1.39 0.67 1.45
H 2.06 1.84 -0.48
C 1.35 0.10 -1.54
H 2.11 0.34 0.45
H 0.73 -0.77 -1.34
C -1.68 -3.18 1.19
H -2.27 -3.89 1.77
H -0.89 2.40 -1.00
N 0.28 1.28 0.39
S -1.04 -1.96 2.35
H -0.87 -3.71 0.70
SMILES: CS/C=C/N(C)CCC#N